Heats of reaction, calculated (gas phase, 298.15 K, machine-learned potential, ±0.03 eV):

| reaction | type | reaction enthalpy (eV) | ΔG (eV) |
| --- | --- | --- | --- |
| CSCC(C)(C)S(C)(=O)=O + C = CC + CSCC(C)S(C)(=O)=O | exchange of groups with methane | 0.196 | 0.123 |
| CSCC(C)(C)S(C)(=O)=O + ClCl = CSC(Cl)C(C)(C)S(C)(=O)=O + Cl | chlorination of a saturated carbon | -1.106 | -1.048 |
| CSCC(C)(C)S(C)(=O)=O + ClCl = CSCC(C)(C)S(=O)(=O)CCl + Cl | chlorination of a saturated carbon | -0.938 | -0.904 |
| CSCC(C)(C)S(C)(=O)=O + C = CC(C)(C)S(C)(=O)=O + CSC | exchange of groups with methane | 0.085 | -0.007 |
| CSCC(C)(C)[N+](=O)[O-] + ClCl = CSC(Cl)C(C)(C)[N+](=O)[O-] + Cl | chlorination of a saturated carbon | -1.170 | -1.150 |
| CSCC(C)(C)[N+](=O)[O-] + C = CC + CSCC(C)[N+](=O)[O-] | exchange of groups with methane | 0.262 | 0.195 |
| CSCC(C)(C)[N+](=O)[O-] + OO = CS(=O)CC(C)(C)[N+](=O)[O-] + O | oxidation of the sulfur atom with hydrogen peroxide | -2.195 | -2.132 |
| CSCC(C)(C)[N+](=O)[O-] + 3 [H][H] = CSCC(C)(C)N + 2 O | reduction of the nitro group with hydrogen | -4.481 | -4.343 |
| CSCC(C)(C)c1ccccc1 + O[N+](=O)[O-] = CSCC(C)(C)c1ccccc1[N+](=O)[O-] + O | nitration of the aromatic ring with nitric acid | -1.075 | -1.008 |
| CSCC(C)(C)c1ccccc1 + ClCl = CSCC(C)(C)c1ccccc1Cl + Cl | chlorination of the aromatic ring | -1.142 | -1.109 |
| CSCC(C)(C)c1ccccc1 + C = CC + CSCC(C)c1ccccc1 | exchange of groups with methane | 0.159 | 0.082 |
| CSCC(C)(C)c1ccccc1 + O[N+](=O)[O-] = CSCC(C)(C)c1ccc([N+](=O)[O-])cc1 + O | nitration of the aromatic ring with nitric acid | -1.340 | -1.279 |
| C#CC(C)CC + ClCl = C#CC(C)C(C)Cl + Cl | chlorination of a saturated carbon | -1.339 | -1.308 |
| C#CC(C)CC + [H][H] = C=CC(C)CC | hydrogenation of the C#C bond to C=C | -1.729 | -1.350 |
| C#CC(C)CC + C = C#C + CCC(C)C | exchange of groups with methane | 0.324 | 0.328 |
| C#CC(C)CC + ClCl = C#CC(C)CCCl + Cl | chlorination of a saturated carbon | -1.262 | -1.237 |